Computed proton affinities (gas phase, 298.15 K, ±0.6 kcal/mol):

COC(=O)c1ccc(OP(=O)(OC)OC)o1

| ion formed | atom | proton affinity (kcal/mol) |
| --- | --- | --- |
| COC(=[OH+])c1ccc(OP(=O)(OC)OC)o1 | O | 211.8 |
| COC(=O)c1ccc(OP(=[OH+])(OC)OC)o1 | O | 211.5 |
| COP(=O)(OC)Oc1ccc(C(=O)[OH+]C)o1 | O | 194.0 |
| COC(=O)c1ccc(OP(=O)(OC)[OH+]C)o1 | O | 186.7 |
| COC(=O)c1ccc([OH+]P(=O)(OC)OC)o1 | O | 176.5 |

CC(=O)Nc1ccc(C)cn1

| ion formed | atom | proton affinity (kcal/mol) |
| --- | --- | --- |
| CC(=[OH+])Nc1ccc(C)cn1 | O | 225.6 |

CN(C)C1CCC(C=O)CC1

| ion formed | atom | proton affinity (kcal/mol) |
| --- | --- | --- |
| C[NH+](C)C1CCC(C=O)CC1 | N | 236.3 |

COC(=O)CC(=O)OC(=O)Cc1ccc(N)cc1

| ion formed | atom | proton affinity (kcal/mol) |
| --- | --- | --- |
| COC(=[OH+])CC(=O)OC(=O)Cc1ccc(N)cc1 | O | 212.4 |
| COC(=O)CC(=O)OC(=O)Cc1ccc([NH3+])cc1 | N | 211.7 |
| COC(=O)CC(=O)OC(=[OH+])Cc1ccc(N)cc1 | O | 208.0 |
| COC(=O)CC(=[OH+])OC(=O)Cc1ccc(N)cc1 | O | 205.1 |